Relaxed molecules, calculated positions (pm). Atoms in no particular order

atom x y z
H1 207.4 3.7 56.7
C2 160.5 87.6 106.8
H3 -107.0 -249.5 31.0
S4 31.5 -27.8 -216.3
C5 -63.8 -203.2 -56.6
H6 58.2 -215.6 -369.0
H7 -42.6 -379.0 -189.8
C8 -193.3 110.9 14.5
N9 44.0 133.9 42.6
C10 -63.1 36.1 38.9
H11 206.1 277.2 206.1
C12 -36.6 -69.6 -64.1
H13 -374.0 83.0 -20.2
O14 -205.1 230.4 21.0
C15 240.6 175.7 189.6
H16 -77.0 -14.8 135.4
O17 -295.4 27.7 -9.8
C18 -29.8 -272.8 -175.8
H19 347.5 160.6 197.8
H20 10.0 221.1 81.1
C21 22.4 -189.8 -270.8
O22 159.5 74.0 250.5

SMILES: O=C(O)[C@H](N[C@H]1CO1)c1cccs1

---

atom x y z
H1 202.5 -236.9 25.6
H2 -299.7 152.4 -229.3
H3 -82.0 144.6 110.0
H4 217.9 -180.8 196.0
H5 -150.1 257.3 -207.9
C6 71.0 22.5 20.5
O7 -44.2 -92.8 229.3
H8 0.5 215.5 -29.5
N9 258.9 118.4 177.1
H10 118.6 -324.7 156.9
O11 -76.4 -195.0 4.9
O12 128.2 -10.6 -102.0
S13 8.0 -130.8 101.3
C14 -155.9 78.4 -79.7
C15 -198.9 162.0 -191.4
C16 176.5 76.8 107.5
C17 153.6 -227.7 122.1
H18 57.8 -6.3 -168.6
O19 -116.5 47.1 -214.7
H20 -225.7 6.9 -38.4
C21 -43.9 124.0 10.1

SMILES: CS(=O)(=O)[C@](O)(C#N)C[C@H]1CO1

---

atom x y z
H1 5.0 346.3 69.5
H2 44.7 -242.6 -299.5
C3 32.1 250.1 115.0
S4 -157.1 87.9 18.9
C5 -189.3 18.4 177.7
O6 -227.3 212.5 8.1
O7 66.2 241.9 230.4
O8 -176.3 -13.8 -80.1
C9 19.0 128.4 24.4
H10 -296.7 1.0 180.2
H11 -42.5 -231.5 -146.5
H12 37.0 159.0 -78.9
H13 211.5 -159.7 31.7
H14 113.7 -314.4 -154.0
H15 -134.8 -75.0 186.9
C16 126.7 -97.9 -160.7
C17 150.2 -82.6 -13.9
H18 127.8 10.7 172.6
H19 223.3 -95.5 -211.7
C20 103.5 12.9 67.2
H21 -160.2 89.6 254.5
H22 67.0 -15.6 -199.7
C23 56.4 -229.9 -192.1

SMILES: CC/C=C\[C@H](C=O)S(C)(=O)=O

---

atom x y z
H1 52.0 -221.0 -235.6
H2 136.8 -63.7 173.9
H3 -112.0 -290.4 -226.0
C4 1.2 3.0 320.3
P5 11.0 -12.4 -60.7
H6 -33.7 297.6 -207.8
H7 -9.9 -162.0 191.2
H8 120.1 221.4 -159.1
O9 -34.1 15.3 87.9
H10 -40.5 97.9 521.8
C11 29.5 -60.3 192.3
O12 -52.8 108.0 -138.4
O13 -80.7 -132.8 -102.2
H14 4.9 278.3 -35.3
C15 -54.1 -198.7 -226.8
H16 -86.1 -135.6 -309.4
C17 -21.0 53.2 427.4
C18 15.0 234.4 -134.3
O19 154.3 -32.3 -79.2

SMILES: C#CCOP(=O)(OC)OC

---

atom x y z
O1 213.9 -54.1 -66.8
H2 19.9 51.7 -143.4
H3 170.5 -36.9 285.6
H4 -55.0 -156.5 -8.0
H5 -69.2 191.2 -82.7
C6 -65.1 82.6 -82.3
C7 208.8 0.6 190.9
H8 165.2 97.1 166.2
S9 168.1 -115.5 60.6
C10 -192.7 29.2 -143.3
C11 -12.5 -91.2 68.3
H12 -294.1 45.2 -299.3
O13 -50.3 42.3 52.0
H14 -45.4 -124.8 166.6
O15 -213.4 84.9 -264.1
H16 317.2 6.6 194.1
O17 -265.7 -52.4 -94.2

SMILES: C[S@](=O)COCC(=O)O

---

atom x y z
H1 -264.3 -99.9 -58.3
C2 -17.5 -91.0 79.3
H3 58.1 45.1 228.7
H4 -3.4 62.6 -72.0
O5 -122.7 -123.5 -214.8
C6 247.9 142.4 76.5
H7 20.7 -171.4 15.7
H8 -289.1 -17.9 -295.1
C9 210.1 14.9 82.7
H10 130.6 -115.0 231.4
H11 262.7 -58.9 22.9
H12 330.5 173.8 14.3
H13 -95.4 -133.7 142.7
C14 95.8 -35.3 165.4
C15 -195.4 -3.1 -243.1
H16 196.9 218.6 134.0
Br17 -171.1 151.8 86.6
H18 -134.5 80.0 -276.4
C19 -79.6 10.8 -14.3
C20 -180.5 -50.6 -106.3

SMILES: C=CCC[C@H](Br)[C@H]1CO1

---

atom x y z
H1 -121.3 73.9 -98.8
C2 -57.0 225.4 205.4
H3 60.7 -179.2 -322.2
C4 123.0 -69.8 -145.9
H5 229.2 -78.9 -169.3
O6 21.6 261.6 -16.9
H7 -35.4 137.0 265.4
H8 91.6 27.6 -183.8
H9 169.1 7.9 49.3
H10 9.9 306.6 232.0
H11 -160.0 254.6 226.4
H12 75.9 -278.6 -177.4
C13 107.9 -71.8 6.3
C14 45.1 -180.8 -214.5
H15 -214.9 63.7 51.3
H16 -61.9 -171.0 -195.9
C17 -43.7 193.5 58.9
C18 -92.7 -144.6 127.5
O19 -143.7 -225.0 195.0
H20 146.5 -166.1 45.6
C21 -114.2 68.0 9.8
C22 -35.4 -54.1 51.5

SMILES: CCCC(=C=O)CC(C)=O

---

atom x y z
C1 -122.7 -61.0 -96.3
H2 181.9 110.3 181.9
H3 97.9 -101.9 80.7
H4 -187.8 -64.0 -183.7
O5 -128.3 -221.6 83.9
Cl6 6.9 310.1 16.8
C7 177.1 -49.9 29.2
C8 -107.9 81.6 -51.2
H9 -26.8 -105.2 -121.1
C10 145.0 83.0 -34.3
H11 333.5 100.0 81.2
H12 -349.6 -171.1 98.5
C13 228.6 76.8 90.5
H14 -198.8 138.8 -39.2
H15 247.1 -113.6 -22.8
O16 -317.7 -117.9 24.5
C17 -185.9 -143.8 12.7
H18 198.6 108.3 -124.9
C19 9.0 140.8 -26.4

SMILES: O=C(O)C/C=C(/Cl)C1CC1